**Computed bonds broken and formed (isolated molecules, 298.15 K, bond dissociation enthalpies in kJ/mol, ±3 kJ/mol)**

O=C1CCC([N+](=O)[O-])CC1c1ccccc1 + S → O=C1CCC(S)CC1c1ccccc1 + O=[NH+][O-]; broken C-N in O=C1CCC([N+](=O)[O-])CC1c1ccccc1 256.0, S-H in S 380.5; formed C-S in O=C1CCC(S)CC1c1ccccc1 311.1, N-H in O=[NH+][O-] 294.5; ΔH 636.5 - 605.6 = 30.9 kJ/mol

O=C1CCC(c2ccccc2)CC1C(F)(F)F + ClCl → Cl + O=C1CCC(Cl)(c2ccccc2)CC1C(F)(F)F; broken H-C in O=C1CCC(c2ccccc2)CC1C(F)(F)F 371.7, Cl-Cl in ClCl 242.0; formed H-Cl in Cl 431.1, C-Cl in O=C1CCC(Cl)(c2ccccc2)CC1C(F)(F)F 309.2; ΔH 613.7 - 740.3 = -126.6 kJ/mol

O=C1CCC(c2ccccc2)CC1Cl + ClCl → O=C1CCC(c2ccc(Cl)cc2)CC1Cl + Cl; broken C-H in O=C1CCC(c2ccccc2)CC1Cl 473.0, Cl-Cl in ClCl 242.0; formed C-Cl in O=C1CCC(c2ccc(Cl)cc2)CC1Cl 406.3, H-Cl in Cl 431.1; ΔH 715.0 - 837.4 = -122.4 kJ/mol